**Reaction energies (computed, isolated molecules, 298.15 K, from a machine-learned potential, ±2 kJ/mol)**

| reaction | type | reaction enthalpy (kJ/mol) | Gibbs energy of reaction (kJ/mol) | log10 K |
| --- | --- | --- | --- | --- |
| CCC(=O)CS + hydrogen cyanide (C#N) → CCC(O)(C#N)CS | addition of hydrogen cyanide to the carbonyl group | -56 | -5 | 0.9 |
| CCC(=O)CS + chlorine (ClCl) → CCC(=O)C(S)Cl + hydrogen chloride (Cl) | chlorination of a saturated carbon | -110 | -107 | 18.7 |
| CCC(=O)CS + hydrogen ([H][H]) → CCC(O)CS | hydrogenation of the C=O bond | -67 | -27 | 4.8 |
| CCC(=O)CS + methylamine (CN) → CCC(CS)=NC + water (O) | imine formation with methylamine | 0 | 5 | -0.9 |
| CCCC(=O)CC + chlorine (ClCl) → CCC(=O)C(Cl)CC + hydrogen chloride (Cl) | chlorination of a saturated carbon | -119 | -116 | 20.3 |
| CCCC(=O)CC + hydrogen ([H][H]) → CCCC(O)CC | hydrogenation of the C=O bond | -54 | -17 | 2.9 |
| CCCC(=O)CC + hydroxylamine (NO) → CCCC(CC)=NO + water (O) | oxime formation | -40 | -33 | 5.8 |
| CCCC(=O)CC + water (O) → CCCC(O)(O)CC | hydration of the carbonyl group | -19 | 32 | -5.6 |
| CCCC(=O)CC#N + methylamine (CN) → CCCC(CC#N)=NC + water (O) | imine formation with methylamine | -4 | 2 | -0.3 |
| CCCC(=O)CC#N + water (O) → CCCC(=O)CC(N)=O | addition of water to the C≡N bond | -84 | -35 | 6.2 |
| CCCC(=O)CC#N + methanol (CO) → CCCC(O)(CC#N)OC | addition of methanol to the carbonyl group | -46 | 11 | -1.9 |
| CCCC(=O)CC#N + chlorine (ClCl) → CCC(Cl)C(=O)CC#N + hydrogen chloride (Cl) | chlorination of a saturated carbon | -115 | -112 | 19.7 |
| CCCC(=O)CC(N)=O + water (O) → CCCC(O)(O)CC(N)=O | hydration of the carbonyl group | -31 | 17 | -3.1 |
| CCCC(=O)CC(N)=O + water (O) → CCCC(=O)CC(=O)O + ammonia (N) | hydrolysis of the C(=O)-N bond | 13 | 14 | -2.4 |
| CCCC(=O)CC(N)=O + methanol (CO) → CCCC(O)(CC(N)=O)OC | addition of methanol to the carbonyl group | -45 | 10 | -1.8 |
| CCCC(=O)CC(N)=O + chlorine (ClCl) → NC(=O)CC(=O)CCCCl + hydrogen chloride (Cl) | chlorination of a saturated carbon | -124 | -120 | 21.1 |